Conformers (computed, gas phase, atoms numbered as in the SMILES, hydrogens last, from a machine-learned potential, ±0.4 kJ/mol)

FC(F)(F)Oc1ccc(/C=N\c2cnon2)s1:

conformer,shape,ΔE (kJ/mol)
1,F1-C2-O5-C6 -64°; C2-O5-C6-C7 79°; C8-C9-C10-N11 172°; C10-N11-C12-C13 -114°,0.00
2,F1-C2-O5-C6 59°; C2-O5-C6-C7 83°; C8-C9-C10-N11 -9°; C10-N11-C12-C13 -101°,6.34
3,F1-C2-O5-C6 -67°; C2-O5-C6-C7 -113°; C8-C9-C10-N11 -20°; C10-N11-C12-C13 -109°,7.07
4,F1-C2-O5-C6 -178°; C2-O5-C6-C7 -7°; C8-C9-C10-N11 10°; C10-N11-C12-C13 110°,8.59
5,F1-C2-O5-C6 179°; C2-O5-C6-C7 2°; C8-C9-C10-N11 -9°; C10-N11-C12-C13 -100°,8.60

C=CC/C=N\OC(=O)C[C@H]1CO1:

conformer,shape,ΔE (kJ/mol)
1,C1-C2-C3-C4 -117°; C2-C3-C4-N5 -82°; C4-N5-O6-C7 -177°; N5-O6-C7-O8 -179°; O6-C7-C9-C10 179°,0.00
2,C1-C2-C3-C4 -119°; C2-C3-C4-N5 -83°; C4-N5-O6-C7 -178°; N5-O6-C7-O8 0°; O6-C7-C9-C10 -178°,3.35
3,C1-C2-C3-C4 -10°; C2-C3-C4-N5 87°; C4-N5-O6-C7 178°; N5-O6-C7-O8 -2°; O6-C7-C9-C10 177°,3.59
4,C1-C2-C3-C4 -13°; C2-C3-C4-N5 98°; C4-N5-O6-C7 178°; N5-O6-C7-O8 -178°; O6-C7-C9-C10 174°,4.00
5,C1-C2-C3-C4 111°; C2-C3-C4-N5 -91°; C4-N5-O6-C7 -179°; N5-O6-C7-O8 -178°; O6-C7-C9-C10 173°,4.38

CC(C)/C=C/[C@H](O)B(O)O:

conformer,shape,ΔE (kJ/mol)
1,C1-C2-C4-C5 113°; C4-C5-C6-O7 -125°; C5-C6-O7-H21 51°; C5-C6-B8-O9 -63°; C6-B8-O9-H22 -180°; hydrogen bond O10-H···O7 2.11 Å,0.00
2,C1-C2-C4-C5 -124°; C4-C5-C6-O7 -121°; C5-C6-O7-H21 51°; C5-C6-B8-O9 -63°; C6-B8-O9-H22 -180°; hydrogen bond O10-H···O7 2.10 Å,1.12
3,C1-C2-C4-C5 -124°; C4-C5-C6-O7 -128°; C5-C6-O7-H21 58°; C5-C6-B8-O9 131°; C6-B8-O9-H22 -2°; hydrogen bond O9-H···O7 2.14 Å,6.30